# Computed conformers of COC(=O)[C@H]1[C@@H](/C=C/[C@H]2CSC[C@@H](S)C2)NCS[C@@H]1O (gas phase, atoms numbered as in the SMILES, hydrogens last, from a machine-learned potential, ±0.1 kcal/mol)

conformer	shape	ΔE (kcal/mol)
1	C1-O2-C3-O4 0°; O2-C3-C5-C6 91°; C5-C6-C7-C8 152°; C7-C8-C9-C10 -117°; C12-C13-S14-H34 -61°; C3 on C5 equatorial; C7 on C6 axial; O20 on C19 equatorial; C8 on C9 equatorial; S14 on C13 equatorial	0.00
2	C1-O2-C3-O4 1°; O2-C3-C5-C6 -98°; C5-C6-C7-C8 -113°; C7-C8-C9-C10 -119°; C12-C13-S14-H34 66°; C3 on C5 equatorial; C7 on C6 axial; O20 on C19 equatorial; C8 on C9 equatorial; S14 on C13 equatorial	0.41
3	C1-O2-C3-O4 0°; O2-C3-C5-C6 79°; C5-C6-C7-C8 -111°; C7-C8-C9-C10 -116°; C12-C13-S14-H34 179°; C3 on C5 equatorial; C7 on C6 axial; O20 on C19 equatorial; C8 on C9 equatorial; S14 on C13 equatorial	0.49
4	C1-O2-C3-O4 0°; O2-C3-C5-C6 82°; C5-C6-C7-C8 -127°; C7-C8-C9-C10 -9°; C12-C13-S14-H34 178°; C3 on C5 equatorial; C7 on C6 axial; O20 on C19 equatorial; C8 on C9 equatorial; S14 on C13 equatorial	1.33
5	C1-O2-C3-O4 -2°; O2-C3-C5-C6 -128°; C5-C6-C7-C8 1°; C7-C8-C9-C10 -116°; C12-C13-S14-H34 178°; C3 on C5 equatorial; C7 on C6 axial; O20 on C19 equatorial; C8 on C9 equatorial; S14 on C13 equatorial	2.02